## Reaction thermochemistry, computed (gas phase, 298.15 K, from a machine-learned potential, ±3 kJ/mol)

{"reaction": "CC(=O)O + COC1CC(N)C(=O)O1 → COC1CC(NC(C)=O)C(=O)O1 + O", "delta_h_kj_per_mol": -22.0, "gibbs_energy_of_reaction_kj_per_mol": -16.4, "log10_k": 2.9}
{"reaction": "CC(Cl)C(OC=CP(C)C)S(C)=O → C=CC(OC=CP(C)C)S(C)=O + Cl", "delta_h_kj_per_mol": 60.1, "gibbs_energy_of_reaction_kj_per_mol": 14.8, "log10_k": -2.6}
{"reaction": "C#Cc1nc(Cc2ccc([N+](=O)[O-])cc2)c[nH]1 + O → C#Cc1nc(Cc2ccccc2)c[nH]1 + O[N+](=O)[O-]", "delta_h_kj_per_mol": 132.0, "gibbs_energy_of_reaction_kj_per_mol": 125.2, "log10_k": -21.9}
{"reaction": "CC(C)(CCl)c1oc(C2CC2)cc1C(F)(F)F + Cl → CC(C)(C)c1oc(C2CC2)cc1C(F)(F)F + ClCl", "delta_h_kj_per_mol": 116.5, "gibbs_energy_of_reaction_kj_per_mol": 113.5, "log10_k": -19.9}